Bonds broken and formed, computed (gas phase, 298.15 K, bond dissociation enthalpies in kJ/mol, from a machine-learned potential, ±1.8 kJ/mol):

OCN=CCF + Br (hydrogen bromide) -> FCC=NCBr + O (water); broken C-O in OCN=CCF 353.7, Br-H in Br (hydrogen bromide) 364.7; formed C-Br in FCC=NCBr 238.4, O-H in O (water) 496.4; ΔH 718.4 - 734.8 = -16.4 kJ/mol

OCN=CCS + [H][H] (hydrogen) -> CS (methanethiol) + C=NCO; broken C-C in OCN=CCS 354.1, H-H in [H][H] (hydrogen) 435.4; formed C-H in CS (methanethiol) 396.7, C-H in C=NCO 408.0; ΔH 789.5 - 804.7 = -15.2 kJ/mol